Vibrations of C=C[C@H](O/C=C/CC#N)c1ccco1, C11H11NO2, calculated (gas phase, harmonic)

Frequencies (harmonic, cm-1): 27, 32, 42, 70, 88, 112, 162, 190, 224, 271, 304, 329, 365, 387, 403, 470, 536, 607, 638, 679, 703, 750, 797, 808, 827, 883, 897, 915, 934, 936, 950, 968, 986, 1008, 1013, 1029, 1102, 1115, 1156, 1193, 1201, 1229, 1254, 1259, 1311, 1314, 1332, 1350, 1356, 1384, 1436, 1467, 1472, 1540, 1636, 1697, 1711, 2295, 3040, 3053, 3102, 3149, 3174, 3189, 3207, 3244, 3260, 3271, 3296
Zero-point energy: 5.340 eV
Entropy at 298.15 K (vibrations below 60 cm^-1 counted as 60): 491.7 J/(mol K)
Rotational constants (GHz): 0.928, 0.486, 0.361